Enthalpies of isomers of C12H14O2 (calculated, isolated molecules, 298.15 K, ±1 kJ/mol):

| isomer | enthalpy above the lowest of these (kJ/mol) |
| --- | --- |
| C=CC[C@H](/C=C/c1ccco1)OC=C | 0 |
| C=CC[C@H](/C=C\c1ccco1)OC=C | 3 |